Computed conformers (gas phase, atoms numbered as in the SMILES, hydrogens last, ±0.1 kcal/mol)

CC(=O)CN[C@@H](CN)C(=O)O

| conformer | shape | ΔE (kcal/mol) |
| --- | --- | --- |
| 1 | C1-C2-C4-N5 -167°; C2-C4-N5-C6 -69°; C4-N5-C6-C7 125°; N5-C6-C7-N8 -170°; C6-C7-N8-H21 78°; hydrogen bond N5-H···O10 2.15 Å; hydrogen bond O11-H···N8 1.77 Å | 0.00 |
| 2 | C1-C2-C4-N5 170°; C2-C4-N5-C6 -73°; C4-N5-C6-C7 156°; N5-C6-C7-N8 -178°; C6-C7-N8-H21 -53°; hydrogen bond O11-H···N5 1.94 Å | 1.18 |
| 3 | C1-C2-C4-N5 173°; C2-C4-N5-C6 -69°; C4-N5-C6-C7 165°; N5-C6-C7-N8 -170°; C6-C7-N8-H21 -165°; hydrogen bond O11-H···N8 1.78 Å | 1.20 |
| 4 | C1-C2-C4-N5 -166°; C2-C4-N5-C6 -147°; C4-N5-C6-C7 170°; N5-C6-C7-N8 -170°; C6-C7-N8-H21 -164°; hydrogen bond N5-H···O3 2.14 Å; hydrogen bond O11-H···N8 1.79 Å | 1.75 |
| 5 | C1-C2-C4-N5 -173°; C2-C4-N5-C6 -76°; C4-N5-C6-C7 162°; N5-C6-C7-N8 -62°; C6-C7-N8-H21 -67° | 2.09 |

CC(=O)CN[C@@H](OC(C)=O)C(=O)O

| conformer | shape | ΔE (kcal/mol) |
| --- | --- | --- |
| 1 | C1-C2-C4-N5 168°; C2-C4-N5-C6 150°; C4-N5-C6-O7 -56°; N5-C6-O7-C8 -178°; C6-O7-C8-C9 -178° | 0.00 |
| 2 | C1-C2-C4-N5 167°; C2-C4-N5-C6 -100°; C4-N5-C6-O7 61°; N5-C6-O7-C8 -180°; C6-O7-C8-C9 -178° | 1.28 |
| 3 | C1-C2-C4-N5 172°; C2-C4-N5-C6 68°; C4-N5-C6-O7 50°; N5-C6-O7-C8 70°; C6-O7-C8-C9 179° | 2.49 |
| 4 | C1-C2-C4-N5 171°; C2-C4-N5-C6 74°; C4-N5-C6-O7 63°; N5-C6-O7-C8 178°; C6-O7-C8-C9 -178° | 2.59 |
| 5 | C1-C2-C4-N5 165°; C2-C4-N5-C6 157°; C4-N5-C6-O7 167°; N5-C6-O7-C8 -175°; C6-O7-C8-C9 -177° | 2.87 |

CC(=O)N[C@@H](C(=O)O)S(C)(=O)=O

| conformer | shape | ΔE (kcal/mol) |
| --- | --- | --- |
| 1 | C1-C2-N4-C5 168°; C2-N4-C5-C6 169°; N4-C5-C6-O7 27°; C5-C6-O8-H18 -174°; N4-C5-S9-C10 107° | 0.00 |
| 2 | C1-C2-N4-C5 -169°; C2-N4-C5-C6 140°; N4-C5-C6-O7 9°; C5-C6-O8-H18 -177°; N4-C5-S9-C10 50° | 0.25 |
| 3 | C1-C2-N4-C5 179°; C2-N4-C5-C6 147°; N4-C5-C6-O7 27°; C5-C6-O8-H18 -176°; N4-C5-S9-C10 78° | 0.51 |
| 4 | C1-C2-N4-C5 165°; C2-N4-C5-C6 78°; N4-C5-C6-O7 123°; C5-C6-O8-H18 2°; N4-C5-S9-C10 -83°; hydrogen bond N4-H···O11 2.13 Å; hydrogen bond O8-H···O3 1.66 Å | 2.39 |
| 5 | C1-C2-N4-C5 -6°; C2-N4-C5-C6 151°; N4-C5-C6-O7 39°; C5-C6-O8-H18 -176°; N4-C5-S9-C10 -49° | 3.46 |

CC(=O)N[C@@H](C(=O)O)[S@@](C)=O

| conformer | shape | ΔE (kcal/mol) |
| --- | --- | --- |
| 1 | C1-C2-N4-C5 163°; C2-N4-C5-C6 68°; N4-C5-C6-O7 140°; C5-C6-O8-H17 -4°; N4-C5-S9-C10 -74°; hydrogen bond N4-H···O11 1.97 Å; hydrogen bond O8-H···O3 1.62 Å | 0.00 |
| 2 | C1-C2-N4-C5 165°; C2-N4-C5-C6 68°; N4-C5-C6-O7 140°; C5-C6-O8-H17 -4°; N4-C5-S9-C10 -74°; hydrogen bond N4-H···O11 1.97 Å; hydrogen bond O8-H···O3 1.62 Å | 0.04 |
| 3 | C1-C2-N4-C5 -178°; C2-N4-C5-C6 164°; N4-C5-C6-O7 13°; C5-C6-O8-H17 -174°; N4-C5-S9-C10 147° | 1.20 |
| 4 | C1-C2-N4-C5 176°; C2-N4-C5-C6 156°; N4-C5-C6-O7 -163°; C5-C6-O8-H17 174°; N4-C5-S9-C10 165° | 2.42 |
| 5 | C1-C2-N4-C5 169°; C2-N4-C5-C6 71°; N4-C5-C6-O7 -167°; C5-C6-O8-H17 -179°; N4-C5-S9-C10 -80°; hydrogen bond N4-H···O11 2.08 Å | 3.25 |

CC(=O)N[C@@H](C(=O)O)[S@](C)=O

| conformer | shape | ΔE (kcal/mol) |
| --- | --- | --- |
| 1 | C1-C2-N4-C5 -169°; C2-N4-C5-C6 152°; N4-C5-C6-O7 -8°; C5-C6-O8-H17 -13°; N4-C5-S9-C10 -69°; hydrogen bond O8-H···O11 1.69 Å | 0.00 |
| 2 | C1-C2-N4-C5 -171°; C2-N4-C5-C6 135°; N4-C5-C6-O7 5°; C5-C6-O8-H17 -176°; N4-C5-S9-C10 53° | 2.90 |
| 3 | C1-C2-N4-C5 166°; C2-N4-C5-C6 70°; N4-C5-C6-O7 137°; C5-C6-O8-H17 -3°; N4-C5-S9-C10 148°; hydrogen bond N4-H···O11 2.04 Å; hydrogen bond O8-H···O3 1.63 Å | 3.03 |
| 4 | C1-C2-N4-C5 -175°; C2-N4-C5-C6 149°; N4-C5-C6-O7 19°; C5-C6-O8-H17 -176°; N4-C5-S9-C10 -71° | 5.48 |
| 5 | C1-C2-N4-C5 171°; C2-N4-C5-C6 65°; N4-C5-C6-O7 -161°; C5-C6-O8-H17 178°; N4-C5-S9-C10 149°; hydrogen bond N4-H···O11 2.19 Å | 5.66 |

CC(=O)N[C@@H](C(=O)O)[N+](=O)[O-]

| conformer | shape | ΔE (kcal/mol) |
| --- | --- | --- |
| 1 | C1-C2-N4-C5 180°; C2-N4-C5-C6 162°; N4-C5-C6-O7 -6°; C5-C6-O8-H17 -9°; N4-C5-N9-O10 172°; hydrogen bond O8-H···O10 1.89 Å | 0.00 |
| 2 | C1-C2-N4-C5 173°; C2-N4-C5-C6 171°; N4-C5-C6-O7 21°; C5-C6-O8-H17 -178°; N4-C5-N9-O10 161° | 0.59 |
| 3 | C1-C2-N4-C5 167°; C2-N4-C5-C6 156°; N4-C5-C6-O7 -118°; C5-C6-O8-H17 180°; N4-C5-N9-O10 -175° | 1.57 |
| 4 | C1-C2-N4-C5 174°; C2-N4-C5-C6 81°; N4-C5-C6-O7 113°; C5-C6-O8-H17 3°; N4-C5-N9-O10 -20°; hydrogen bond O8-H···O3 1.76 Å | 1.71 |